## Enthalpies of homolysis of CC(=O)CCN(C=O)CBr, computed (isolated molecules, 298.15 K, ±2 kJ/mol)

bond: radicals formed, enthalpy of homolysis (kJ/mol)
C-C: [CH3] (methyl radical) + O=[C]CCN(C=O)CBr, 356
C-C: C[C]=O (acetyl radical) + [CH2]CN(C=O)CBr, 356
C-C: [CH2]C(C)=O + [CH2]N(C=O)CBr, 337
C-N: [CH2]CC(C)=O + O=C[N]CBr, 417
C-N: CC(=O)CC[N]CBr + [CH]=O (formyl radical), 399
C-N: CC(=O)CC[N]C=O + [CH2]Br, 398
C-Br: [CH2]N(C=O)CCC(C)=O + [Br] (bromine atom), 271
C-H: [CH2]C(=O)CCN(C=O)CBr + [H] (hydrogen atom), 411
C-H: CC(=O)[CH]CN(C=O)CBr + [H] (hydrogen atom), 391
C-H: CC(=O)C[CH]N(C=O)CBr + [H] (hydrogen atom), 402
C-H: CC(=O)CCN([C]=O)CBr + [H] (hydrogen atom), 395
C-H: CC(=O)CCN([CH]Br)C=O + [H] (hydrogen atom), 406